# Tautomers (computed, isolated molecules, 298.15 K, ±2 kJ/mol)

tautomer A: tautomer B | ΔH (A to B) (kJ/mol) | ΔG (A to B) (kJ/mol) | B at equilibrium (%)
CSC1CC=C(O)C(C(N)=O)C1: CSC1CCC(=O)C(C(N)=O)C1 | -37.2 | -35.4 | >99
CSC1CC=C(O)C(=C(N)O)C1: CSC1CCC(=O)C(C(N)=O)C1 | -110.6 | -108.6 | >99
CSC1CCC(O)=C(C(N)=O)C1: CSC1CCC(=O)C(C(N)=O)C1 | 4.8 | 5.1 | 11
CSC1CC=C(O)C(C(=N)O)C1: CSC1CCC(=O)C(C(N)=O)C1 | -94.1 | -92.3 | >99
C#CC1=C(O)OCC1: C#CC1CCOC1=O | -66.4 | -65.1 | >99
OCc1ncn[nH]1: OCc1nnc[nH]1 | 24.2 | 24.7 | <1
OCc1nc[nH]n1: OCc1nnc[nH]1 | 22.3 | 21.6 | <1